## Calculated conformers of C[C@@H]1[C@@H](/C(Cl)=N/O)CC[C@@H]1C=O (isolated molecules, atoms numbered as in the SMILES, hydrogens last, from a machine-learned potential, ±0.4 kJ/mol)

conformer,shape,energy above the lowest (kJ/mol)
1,C2-C3-C4-Cl5 62°; C4-N6-O7-H18 180°; C9-C10-C11-O12 -15°,0.00
2,C2-C3-C4-Cl5 60°; C4-N6-O7-H18 -180°; C9-C10-C11-O12 130°,3.03
3,C2-C3-C4-Cl5 60°; C4-N6-O7-H18 180°; C9-C10-C11-O12 -6°,3.92
4,C2-C3-C4-Cl5 61°; C4-N6-O7-H18 0°; C9-C10-C11-O12 -14°,6.64